Relaxed molecules: computed positions (nm); atoms in the order of the SMILES, hydrogens last

atom,x (nm),y (nm),z (nm)
C1,-0.0784,-0.0796,0.2822
C2,-0.0358,0.0203,0.2296
C3,0.0193,0.1379,0.1627
C4,0.1412,0.1026,0.0763
C5,0.1041,0.0064,-0.0328
N6,0.1391,-0.1147,-0.0466
O7,0.0202,0.0660,-0.1200
C8,-0.0353,-0.0177,-0.2216
C9,-0.1521,-0.0967,-0.1694
F10,-0.2575,-0.0111,-0.1410
H11,-0.1174,-0.1667,0.3286
H12,0.0482,0.2119,0.2373
H13,-0.0574,0.1828,0.0997
H14,0.2192,0.0583,0.1379
H15,0.1799,0.1938,0.0310
H16,0.2015,-0.1412,0.0287
H17,0.0409,-0.0854,-0.2599
H18,-0.0684,0.0503,-0.2997
H19,-0.1259,-0.1496,-0.0780
H20,-0.1857,-0.1676,-0.2450

Bonds of each atom but hydrogen, with their lengths:
C1: C2 0.1207, H11 0.1061
C2: C1 0.1207, C3 0.1461
C3: C2 0.1461, C4 0.1535, H12 0.1090, H13 0.1089
C4: C3 0.1535, C5 0.1501, H14 0.1088, H15 0.1089
C5: C4 0.1501, N6 0.1268, O7 0.1349
N6: C5 0.1268, H16 0.1013
O7: C5 0.1349, C8 0.1429
C8: O7 0.1429, C9 0.1504, H17 0.1089, H18 0.1087
C9: C8 0.1504, F10 0.1387, H19 0.1088, H20 0.1090
F10: C9 0.1387

Double bond: C5=N6
Triple bond: C1#C2

SMILES: C#CCCC(=N)OCCF


atom,x (nm),y (nm),z (nm)
N1,0.0857,-0.1022,0.2491
C2,0.0820,-0.0970,0.1338
C3,0.0771,-0.0880,-0.0114
S4,-0.0652,0.0053,-0.0674
N5,-0.0431,0.1497,0.0046
O6,-0.0467,0.0226,-0.2074
O7,-0.1803,-0.0574,-0.0121
H8,0.0672,-0.1867,-0.0562
H9,0.1660,-0.0387,-0.0500
H10,-0.1085,0.1677,0.0792
H11,-0.0340,0.2248,-0.0622

Bonds of each atom but hydrogen, with their lengths:
N1: C2 0.1155
C2: N1 0.1155, C3 0.1456
C3: C2 0.1456, S4 0.1791, H8 0.1088, H9 0.1087
S4: C3 0.1791, N5 0.1629, O6 0.1423, O7 0.1423
N5: S4 0.1629, H10 0.1008, H11 0.1009
O6: S4 0.1423
O7: S4 0.1423

Double bonds: S4=O6, S4=O7
Triple bond: N1#C2

SMILES: N#CCS(N)(=O)=O